# Proton affinities (computed, isolated molecules, 298.15 K, machine-learned potential, ±2 kJ/mol)

## C=NOC(=O)CC#CC

ion formed	atom	proton affinity (kJ/mol)
C=NOC(=[OH+])CC#CC	O	855.4
C=[NH+]OC(=O)CC#CC	N	849.9
C=N[OH+]C(=O)CC#CC	O	764.0

## C=NOC(=O)CC#N

ion formed	atom	proton affinity (kJ/mol)
C=[NH+]OC(=O)CC#N	N	806.8
C=NOC(=O)CC#[NH+]	N	791.4
C=NOC(=[OH+])CC#N	O	790.2
C=N[OH+]C(=O)CC#N	O	691.5

## C=NOC(=O)CC(=O)O

ion formed	atom	proton affinity (kJ/mol)
C=NOC(=[OH+])CC(=O)O	O	859.5
C=[NH+]OC(=O)CC(=O)O	N	841.4

## C=NOC(=O)CC(C)=O

ion formed	atom	proton affinity (kJ/mol)
C=NOC(=[OH+])CC(C)=O	O	873.9
C=NOC(=O)CC(C)=[OH+]	O	873.3
C=[NH+]OC(=O)CC(C)=O	N	853.4